Calculated reaction enthalpies from bond strengths (isolated molecules, 298.15 K, bond dissociation enthalpies in kJ/mol, ±2 kJ/mol)

O=[N+]([O-])c1c[nH]c(C2CC2)n1 + C → CC1CC1 + O=[N+]([O-])c1c[nH]cn1: ΔH 42 kJ/mol
  broken: C-C in O=[N+]([O-])c1c[nH]c(C2CC2)n1 510, C-H in C 438
  formed: C-C in CC1CC1 412, C-H in O=[N+]([O-])c1c[nH]cn1 494